Isomers, calculated (isolated molecules, 298.15 K)

C10H8BrNO2S (±3 kJ/mol):

isomer: ΔH relative to the lowest isomer listed (kJ/mol)
- CS(=O)(=O)c1ccc2ccc(Br)nc2c1: 0.0
- CS(=O)(=O)c1ccc2ccc(Br)cc2n1: 7.9

C13H19N5O3S2 (±1.4 kJ/mol):

- CN(C)[C@H]1NOCCC[C@@H]1S(=O)(=O)Nc1ccc2nnsc2c1: 0.0
- CN(C)[C@H]1NOCCC[C@H]1S(=O)(=O)Nc1ccc2nnsc2c1: 26.2

C12H16O (±1 kJ/mol):

- CC/C=C(\C)c1ccc(OC)cc1: 1.2
- CC/C=C(/C)c1ccc(OC)cc1: 0.0

C7H9N (±1.5 kJ/mol):

- C#CCCCCC#N: 129.7
- C#CC/N=C/C1CC1: 267.0
- CC1=CCC[C@H]1C#N: 0.0
- C#CCC(N)CC#C: 280.7

C7H9F3S2 (±0.9 kJ/mol):

- C=C[C@H](SC)S/C=C\C(F)(F)F: 5.7
- C=C[C@H](SC)S/C=C/C(F)(F)F: 0.0

C7H9F3N4O2 (±1.1 kJ/mol):

- CN(COC(F)(F)F)c1[nH]ncc1/C=N\O: 0.0
- CN(COC(F)(F)F)c1[nH]ncc1/C=N/O: 2.1

C11H11NO3 (±3 kJ/mol):

- N#Cc1ccc(COCCC(=O)O)cc1: 38.9
- C=Cc1ccc(C(=O)OC)cc1C(N)=O: 0.0

C10H9NO3 (±1 kJ/mol):

- O=C[C@H]1C[C@@H]1c1ccc([N+](=O)[O-])cc1: 0.0
- O=C[C@H]1C[C@H]1c1ccc([N+](=O)[O-])cc1: 8.6